A distorted molecule: computed positions (Å) and forces (eV/Å, ±0.009); atoms in the order of the SMILES, hydrogens last

**FC(F)(F)c1ccc(C/N=C/c2cccs2)cc1**

Energy above the relaxed shape: 0.701 eV

atom x y z Fx Fy Fz
F1 2.442 4.120 -3.272 -3.907 8.755 -4.032
C2 2.871 3.122 -2.807 2.480 -6.698 3.431
F3 3.139 2.300 -3.824 0.408 -1.075 -0.417
F4 4.041 3.444 -2.237 1.006 -0.353 0.615
C5 1.921 2.522 -1.817 0.102 -0.615 0.305
C6 1.294 1.312 -2.067 -0.035 -0.008 0.090
C7 0.402 0.786 -1.135 -0.031 0.004 0.001
C8 0.136 1.469 0.046 0.006 0.014 -0.006
C9 -0.833 0.942 1.078 0.002 -0.007 -0.006
N10 -1.325 -0.379 0.751 0.003 0.004 0.032
C11 -1.187 -1.280 1.640 -0.018 -0.006 -0.040
C12 -1.654 -2.638 1.442 0.013 0.020 0.017
C13 -1.541 -3.680 2.329 0.004 -0.013 0.008
C14 -2.101 -4.884 1.832 0.004 0.008 0.018
C15 -2.626 -4.723 0.580 -0.007 -0.016 -0.021
S16 -2.446 -3.126 -0.003 -0.001 0.011 0.000
C17 0.775 2.689 0.286 -0.022 -0.018 -0.008
C18 1.664 3.215 -0.636 -0.036 0.007 -0.006
H19 1.499 0.777 -2.982 0.017 -0.005 0.001
H20 -0.092 -0.156 -1.323 -0.002 0.005 0.001
H21 -1.693 1.615 1.114 -0.004 -0.003 0.002
H22 -0.356 0.969 2.066 -0.005 -0.002 -0.004
H23 -0.709 -1.079 2.605 0.009 0.000 0.013
H24 -1.072 -3.577 3.296 -0.005 0.001 -0.007
H25 -2.116 -5.817 2.373 -0.002 -0.004 -0.006
H26 -3.111 -5.467 -0.031 0.005 0.005 0.001
H27 0.578 3.225 1.206 -0.005 0.003 0.006
H28 2.157 4.157 -0.442 0.020 -0.010 0.013

Bond to hydrogen, length, relaxed length, force on H away from its neighbour:
C6–H19 1.080 1.080 0.005
C7–H20 1.080 1.080 -0.004
C9–H21 1.093 1.093 0.001
C9–H22 1.097 1.097 -0.006
C11–H23 1.095 1.095 0.015
C13–H24 1.080 1.080 -0.008
C14–H25 1.079 1.079 0.000
C15–H26 1.078 1.078 -0.006
C17–H27 1.083 1.083 0.007
C18–H28 1.081 1.081 0.003